# Computed heats of reaction (gas phase, 298.15 K, from a machine-learned potential, ±0.6 kcal/mol)

| reaction | type | reaction enthalpy (kcal/mol) | ΔG (kcal/mol) |
| --- | --- | --- | --- |
| NS(=O)(=O)C1CCCS1 + ClCl (chlorine) ⇌ NS(=O)(=O)C1CC(Cl)CS1 + Cl (hydrogen chloride) | chlorination of a saturated carbon | -28.7 | -28.0 |
| NS(=O)(=O)C1CCCS1 + OO (hydrogen peroxide) ⇌ NS(=O)(=O)C1CCCS1=O + O (water) | oxidation of the sulfur atom with hydrogen peroxide | -49.5 | -47.8 |
| NS(=O)(=O)C1CCCS1 + ClCl (chlorine) ⇌ NS(=O)(=O)C1SCCC1Cl + Cl (hydrogen chloride) | chlorination of a saturated carbon | -29.0 | -28.2 |
| NS(=O)(=O)C1CCN1 + ClCl (chlorine) ⇌ NS(=O)(=O)C1CC(Cl)N1 + Cl (hydrogen chloride) | chlorination of a saturated carbon | -33.3 | -32.9 |
| NS(=O)(=O)C1CCN1 + ClCl (chlorine) ⇌ NS(=O)(=O)C1(Cl)CCN1 + Cl (hydrogen chloride) | chlorination of a saturated carbon | -30.5 | -29.7 |
| NS(=O)(=O)C1CCO1 + ClCl (chlorine) ⇌ NS(=O)(=O)C1CC(Cl)O1 + Cl (hydrogen chloride) | chlorination of a saturated carbon | -32.3 | -32.0 |
| NS(=O)(=O)C1CCO1 + ClCl (chlorine) ⇌ NS(=O)(=O)C1(Cl)CCO1 + Cl (hydrogen chloride) | chlorination of a saturated carbon | -31.1 | -30.4 |
| NS(=O)(=O)C1CCSC1 + ClCl (chlorine) ⇌ NS(=O)(=O)C1CSCC1Cl + Cl (hydrogen chloride) | chlorination of a saturated carbon | -27.9 | -27.1 |
| NS(=O)(=O)C1CCSC1 + OO (hydrogen peroxide) ⇌ NS(=O)(=O)C1CCS(=O)C1 + O (water) | oxidation of the sulfur atom with hydrogen peroxide | -53.1 | -50.6 |
| NS(=O)(=O)C1CCSC1 + ClCl (chlorine) ⇌ NS(=O)(=O)C1CCSC1Cl + Cl (hydrogen chloride) | chlorination of a saturated carbon | -27.1 | -26.1 |
| NS(=O)(=O)C1CNC1 + ClCl (chlorine) ⇌ NS(=O)(=O)C1CNC1Cl + Cl (hydrogen chloride) | chlorination of a saturated carbon | -32.5 | -32.0 |
| NS(=O)(=O)C1CNC1 + ClCl (chlorine) ⇌ NS(=O)(=O)C1(Cl)CNC1 + Cl (hydrogen chloride) | chlorination of a saturated carbon | -27.5 | -26.4 |
| NS(=O)(=O)C1COCN1 + ClCl (chlorine) ⇌ NS(=O)(=O)C1(Cl)COCN1 + Cl (hydrogen chloride) | chlorination of a saturated carbon | -28.1 | -27.3 |
| NS(=O)(=O)C1COCN1 + ClCl (chlorine) ⇌ NS(=O)(=O)C1NCOC1Cl + Cl (hydrogen chloride) | chlorination of a saturated carbon | -31.6 | -31.2 |